Calculated conformers (gas phase, atoms numbered as in the SMILES, hydrogens last, ±0.1 kcal/mol):

c1c[nH]c(/N=N/c2cnc[nH]2)n1

conformer,shape,energy above the lowest (kcal/mol)
1,N3-C4-N5-N6 0°; N5-N6-C7-C8 -180°,0.00
2,N3-C4-N5-N6 0°; N5-N6-C7-C8 1°,4.10
3,N3-C4-N5-N6 -180°; N5-N6-C7-C8 0°,5.38

c1c[nH]c(/N=N/c2ncno2)n1

conformer,shape,energy above the lowest (kcal/mol)
1,N3-C4-N5-N6 0°; N5-N6-C7-N8 180°,0.00
2,N3-C4-N5-N6 0°; N5-N6-C7-N8 1°,0.53
3,N3-C4-N5-N6 180°; N5-N6-C7-N8 179°,2.52
4,N3-C4-N5-N6 -179°; N5-N6-C7-N8 0°,2.55

c1c[nH]c(N[C@@H]2CCCC[C@@H](NCc3ncncn3)N2)c1

conformer,shape,energy above the lowest (kcal/mol)
1,N3-C4-N5-C6 77°; C4-N5-C6-C7 -175°; C10-C11-N12-C13 -161°; C11-N12-C13-C14 70°; N12-C13-C14-N15 -163°,0.00
2,N3-C4-N5-C6 -22°; C4-N5-C6-C7 -147°; C10-C11-N12-C13 -56°; C11-N12-C13-C14 -164°; N12-C13-C14-N15 23°; hydrogen bond N3-H···N12 2.06 Å,0.97
3,N3-C4-N5-C6 -79°; C4-N5-C6-C7 -80°; C10-C11-N12-C13 -61°; C11-N12-C13-C14 -61°; N12-C13-C14-N15 141°,3.31
4,N3-C4-N5-C6 84°; C4-N5-C6-C7 -173°; C10-C11-N12-C13 -167°; C11-N12-C13-C14 164°; N12-C13-C14-N15 153°,3.35
5,N3-C4-N5-C6 -171°; C4-N5-C6-C7 -167°; C10-C11-N12-C13 -66°; C11-N12-C13-C14 -162°; N12-C13-C14-N15 -155°,4.52

c1c[nH]c(N[C@@H]2N[C@@H]3OCOC[C@H]3CS2)c1

conformer,shape,energy above the lowest (kcal/mol)
1,N3-C4-N5-C6 90°; C4-N5-C6-N7 60°,0.00
2,N3-C4-N5-C6 53°; C4-N5-C6-N7 -79°; hydrogen bond N3-H···N7 2.29 Å,0.72
3,N3-C4-N5-C6 -52°; C4-N5-C6-N7 74°; hydrogen bond N3-H···N7 2.26 Å,0.80
4,N3-C4-N5-C6 100°; C4-N5-C6-N7 54°,1.47
5,N3-C4-N5-C6 -60°; C4-N5-C6-N7 -151°,2.68